**Reaction thermochemistry (computed, isolated molecules, 298.15 K, machine-learned potential, ±0.7 kcal/mol)**

| reaction | type | heat of reaction (kcal/mol) |
| --- | --- | --- |
| CSC1Cc2ccccc2C1 + nitric acid (O[N+](=O)[O-]) -> CSC1Cc2ccc([N+](=O)[O-])cc2C1 + water (O) | nitration of the aromatic ring with nitric acid | -31.2 |
| CSC1Cc2ccccc2C1 + chlorine (ClCl) -> ClCSC1Cc2ccccc2C1 + hydrogen chloride (Cl) | chlorination of a saturated carbon | -27.7 |
| CSC1Cc2ccccc2C1 + chlorine (ClCl) -> CSC1Cc2cccc(Cl)c2C1 + hydrogen chloride (Cl) | chlorination of the aromatic ring | -30.4 |
| CSC1Cc2ccccc2C1 + nitric acid (O[N+](=O)[O-]) -> CSC1Cc2cccc([N+](=O)[O-])c2C1 + water (O) | nitration of the aromatic ring with nitric acid | -30.6 |
| CSC1Cc2ccccc2C1 + chlorine (ClCl) -> CSC1Cc2ccccc2C1Cl + hydrogen chloride (Cl) | chlorination of a saturated carbon | -30.3 |
| CSC1Cc2ccccc2C1 + chlorine (ClCl) -> CSC1Cc2ccc(Cl)cc2C1 + hydrogen chloride (Cl) | chlorination of the aromatic ring | -29.5 |
| CSC1Cc2ccccc2C1 + hydrogen peroxide (OO) -> CS(=O)C1Cc2ccccc2C1 + water (O) | oxidation of the sulfur atom with hydrogen peroxide | -52.9 |
| C[Si](C)(C)CC(O)CO + chlorine (ClCl) -> C[Si](C)(C)C(Cl)C(O)CO + hydrogen chloride (Cl) | chlorination of a saturated carbon | -28.9 |
| C[Si](C)(C)CC(O)CO + methane (C) -> CC(O)C[Si](C)(C)C + methanol (CO) | exchange of groups with methane | 7.5 |
| C[Si](C)(C)CC(O)CO + methane (C) -> CC(O)CO + C[Si](C)(C)C | exchange of groups with methane | 1.0 |
| C[Si](C)(C)CC(O)CO -> C[Si](C)(C)C=CCO + water (O) | loss of water | 13.0 |
| C[Si](C)(C)CC(O)CO + chlorine (ClCl) -> C[Si](C)(C)CC(O)C(O)Cl + hydrogen chloride (Cl) | chlorination of a saturated carbon | -35.3 |
| C[Si](C)(C)CC(O)CO -> C[Si](C)(C)CC(=O)CO + hydrogen ([H][H]) | loss of hydrogen from the alcohol | 10.3 |
| C[Si](C)(C)CC(O)CO -> C=C(O)C[Si](C)(C)C + water (O) | loss of water | 3.8 |
| C[Si](C)(C)CC(O)CO -> C[Si](C)(C)CC(O)C=O + hydrogen ([H][H]) | loss of hydrogen from the alcohol | 17.5 |
| CC(C)(CCc1ccccc1)C1CC1 + chlorine (ClCl) -> CC(C)(CCc1ccc(Cl)cc1)C1CC1 + hydrogen chloride (Cl) | chlorination of the aromatic ring | -29.3 |
| CC(C)(CCc1ccccc1)C1CC1 + chlorine (ClCl) -> CC(C)(CCc1ccccc1)C1CC1Cl + hydrogen chloride (Cl) | chlorination of a saturated carbon | -29.2 |
| CC(C)(CCc1ccccc1)C1CC1 + hydrogen ([H][H]) -> CC(C)C(C)(C)CCc1ccccc1 | opening of the three-membered ring with hydrogen | -35.7 |
| CC(C)(CCc1ccccc1)C1CC1 + methane (C) -> tert-butylcyclopropane (CC(C)(C)C1CC1) + ethylbenzene (CCc1ccccc1) | exchange of groups with methane | 2.3 |
| CC(C)(CCc1ccccc1)C1CC1 + chlorine (ClCl) -> CC(CCl)(CCc1ccccc1)C1CC1 + hydrogen chloride (Cl) | chlorination of a saturated carbon | -28.9 |
| CC(C)(CCc1ccccc1)C1CC1 + methane (C) -> CCC(C)(C)C1CC1 + toluene (Cc1ccccc1) | exchange of groups with methane | 3.3 |
| CC(C)(CCc1ccccc1)C1CC1 + nitric acid (O[N+](=O)[O-]) -> CC(C)(CCc1ccccc1[N+](=O)[O-])C1CC1 + water (O) | nitration of the aromatic ring with nitric acid | -29.3 |
| CC(C)(CCc1ccccc1)C1CC1 + nitric acid (O[N+](=O)[O-]) -> CC(C)(CCc1ccc([N+](=O)[O-])cc1)C1CC1 + water (O) | nitration of the aromatic ring with nitric acid | -31.4 |
| N#CCNC(=O)C(N)F + methane (C) -> acetonitrile (CC#N) + CNC(=O)C(N)F | exchange of groups with methane | -2.1 |
| N#CCNC(=O)C(N)F + chlorine (ClCl) -> N#CCNC(=O)C(N)(F)Cl + hydrogen chloride (Cl) | chlorination of a saturated carbon | -30.6 |
| N#CCNC(=O)C(N)F + methane (C) -> CC(N)F + N#CCNC=O | exchange of groups with methane | 3.6 |
| N#CCNC(=O)C(N)F + chlorine (ClCl) -> N#CC(Cl)NC(=O)C(N)F + hydrogen chloride (Cl) | chlorination of a saturated carbon | -24.9 |
| N#CCNC(=O)C(N)F + water (O) -> N#CCN + NC(F)C(=O)O | hydrolysis of the C(=O)-N bond | 5.1 |
| N#CCNC(=O)C(N)F + water (O) -> NC(=O)CNC(=O)C(N)F | addition of water to the C≡N bond | -23.2 |
| O=Cc1nc([N+](=O)[O-])cs1 + 3 hydrogen ([H][H]) -> Nc1csc(C=O)n1 + 2 water (O) | reduction of the nitro group with hydrogen | -116.7 |
| O=Cc1nc([N+](=O)[O-])cs1 + hydrogen peroxide (OO) -> O=C(O)c1nc([N+](=O)[O-])cs1 + water (O) | oxidation of the C(=O)-H group with hydrogen peroxide | -85.7 |
| O=Cc1nc([N+](=O)[O-])cs1 + hydroxylamine (NO) -> O=[N+]([O-])c1csc(C=NO)n1 + water (O) | oxime formation | -15.0 |
| O=Cc1nc([N+](=O)[O-])cs1 + water (O) -> O=[N+]([O-])c1csc(C(O)O)n1 | hydration of the carbonyl group | -5.7 |
| O=Cc1nc([N+](=O)[O-])cs1 + chlorine (ClCl) -> O=Cc1nc([N+](=O)[O-])c(Cl)s1 + hydrogen chloride (Cl) | chlorination of the aromatic ring | -20.2 |
| O=Cc1nc([N+](=O)[O-])cs1 + nitric acid (O[N+](=O)[O-]) -> O=Cc1nc([N+](=O)[O-])c([N+](=O)[O-])s1 + water (O) | nitration of the aromatic ring with nitric acid | -13.2 |
| O=Cc1nc([N+](=O)[O-])cs1 + methane (C) -> formaldehyde (C=O) + Cc1nc([N+](=O)[O-])cs1 | exchange of groups with methane | 7.7 |
| O=Cc1nc([N+](=O)[O-])cs1 + methanol (CO) -> COC(O)c1nc([N+](=O)[O-])cs1 | addition of methanol to the carbonyl group | -11.1 |
| N#Cc1ccc(Br)s1 + chlorine (ClCl) -> N#Cc1sc(Br)cc1Cl + hydrogen chloride (Cl) | chlorination of the aromatic ring | -26.0 |
| N#Cc1ccc(Br)s1 + nitric acid (O[N+](=O)[O-]) -> N#Cc1sc(Br)cc1[N+](=O)[O-] + water (O) | nitration of the aromatic ring with nitric acid | -22.4 |
| N#Cc1ccc(Br)s1 + chlorine (ClCl) -> N#Cc1cc(Cl)c(Br)s1 + hydrogen chloride (Cl) | chlorination of the aromatic ring | -25.9 |
| N#Cc1ccc(Br)s1 + nitric acid (O[N+](=O)[O-]) -> N#Cc1cc([N+](=O)[O-])c(Br)s1 + water (O) | nitration of the aromatic ring with nitric acid | -22.2 |
| N#Cc1ccc(Br)s1 + water (O) -> NC(=O)c1ccc(Br)s1 | addition of water to the C≡N bond | -19.8 |
| N#Cc1ccc(Br)s1 + hydrogen chloride (Cl) -> N#Cc1ccc(Cl)s1 + hydrogen bromide (Br) | exchange of bromine for chlorine | 1.7 |
| N#Cc1ccc(Br)s1 + methane (C) -> hydrogen cyanide (C#N) + Cc1ccc(Br)s1 | exchange of groups with methane | 6.4 |
| CC(=O)OCC(O)CF -> CC(=O)OCC=CF + water (O) | loss of water | 12.0 |
| CC(=O)OCC(O)CF + methane (C) -> ethane (CC) + O=COCC(O)CF | exchange of groups with methane | 11.3 |
| CC(=O)OCC(O)CF + methane (C) -> CC(=O)OCCO + CCF | exchange of groups with methane | 5.4 |
| CC(=O)OCC(O)CF -> CC(=O)OCC(=O)CF + hydrogen ([H][H]) | loss of hydrogen from the alcohol | 19.3 |
| CC(=O)OCC(O)CF + chlorine (ClCl) -> CC(=O)OC(Cl)C(O)CF + hydrogen chloride (Cl) | chlorination of a saturated carbon | -28.5 |
| CC(=O)OCC(O)CF + water (O) -> acetic acid (CC(=O)O) + OCC(O)CF | hydrolysis of the C(=O)-O bond | 2.8 |
| CC(=O)OCC(O)CF -> CC(=O)OC=CCF + water (O) | loss of water | 11.9 |
| CC(=O)OCC(O)CF + chlorine (ClCl) -> CC(=O)OCC(O)(Cl)CF + hydrogen chloride (Cl) | chlorination of a saturated carbon | -33.5 |
| COCNc1cccc(C(=O)O)c1 + methanol (CO) -> COCNc1cccc(C(=O)OC)c1 + water (O) | esterification with methanol | -4.6 |
| COCNc1cccc(C(=O)O)c1 + methane (C) -> COCNc1cccc(C)c1 + formic acid (O=CO) | exchange of groups with methane | 10.5 |
| COCNc1cccc(C(=O)O)c1 + chlorine (ClCl) -> O=C(O)c1cccc(NCOCCl)c1 + hydrogen chloride (Cl) | chlorination of a saturated carbon | -32.6 |
| COCNc1cccc(C(=O)O)c1 + nitric acid (O[N+](=O)[O-]) -> COCNc1cc(C(=O)O)cc([N+](=O)[O-])c1 + water (O) | nitration of the aromatic ring with nitric acid | -29.8 |
| COCNc1cccc(C(=O)O)c1 -> COCNc1ccccc1 + carbon dioxide (O=C=O) | loss of carbon dioxide | -3.4 |
| COCNc1cccc(C(=O)O)c1 + chlorine (ClCl) -> COCNc1ccc(Cl)c(C(=O)O)c1 + hydrogen chloride (Cl) | chlorination of the aromatic ring | -23.4 |
| COCNc1cccc(C(=O)O)c1 + nitric acid (O[N+](=O)[O-]) -> COCNc1ccc([N+](=O)[O-])c(C(=O)O)c1 + water (O) | nitration of the aromatic ring with nitric acid | -24.4 |
| COCNc1cccc(C(=O)O)c1 + methylamine (CN) -> CNC(=O)c1cccc(NCOC)c1 + water (O) | condensation of the acid with methylamine | -5.9 |
| O=C1CC(C2CC2)CCN1C(F)(F)F + chlorine (ClCl) -> O=C1CC(C2(Cl)CC2)CCN1C(F)(F)F + hydrogen chloride (Cl) | chlorination of a saturated carbon | -29.9 |
| O=C1CC(C2CC2)CCN1C(F)(F)F + hydrogen ([H][H]) -> CCCC1CCN(C(F)(F)F)C(=O)C1 | opening of the three-membered ring with hydrogen | -35.5 |
| O=C1CC(C2CC2)CCN1C(F)(F)F + hydrogen ([H][H]) -> CC(C)C1CCN(C(F)(F)F)C(=O)C1 | opening of the three-membered ring with hydrogen | -36.1 |
| O=C1CC(C2CC2)CCN1C(F)(F)F + chlorine (ClCl) -> O=C1CC(Cl)(C2CC2)CCN1C(F)(F)F + hydrogen chloride (Cl) | chlorination of a saturated carbon | -31.7 |
| O=C(O)c1nc2ccc(Cl)cc2[nH]1 + chlorine (ClCl) -> O=C(O)c1nc2c(Cl)cc(Cl)cc2[nH]1 + hydrogen chloride (Cl) | chlorination of the aromatic ring | -27.2 |
| O=C(O)c1nc2ccc(Cl)cc2[nH]1 + methanol (CO) -> COC(=O)c1nc2ccc(Cl)cc2[nH]1 + water (O) | esterification with methanol | -3.3 |
| O=C(O)c1nc2ccc(Cl)cc2[nH]1 + methane (C) -> Cc1nc2ccc(Cl)cc2[nH]1 + formic acid (O=CO) | exchange of groups with methane | 7.1 |
| O=C(O)c1nc2ccc(Cl)cc2[nH]1 + nitric acid (O[N+](=O)[O-]) -> O=C(O)c1nc2ccc(Cl)c([N+](=O)[O-])c2[nH]1 + water (O) | nitration of the aromatic ring with nitric acid | -23.2 |
| O=C(O)c1nc2ccc(Cl)cc2[nH]1 + methylamine (CN) -> CNC(=O)c1nc2ccc(Cl)cc2[nH]1 + water (O) | condensation of the acid with methylamine | -11.5 |
| O=C(O)c1nc2ccc(Cl)cc2[nH]1 -> Clc1ccc2nc[nH]c2c1 + carbon dioxide (O=C=O) | loss of carbon dioxide | -3.1 |
| O=C(O)c1nc2ccc(Cl)cc2[nH]1 + chlorine (ClCl) -> O=C(O)c1nc2ccc(Cl)c(Cl)c2[nH]1 + hydrogen chloride (Cl) | chlorination of the aromatic ring | -27.2 |
| O=C(O)c1nc2ccc(Cl)cc2[nH]1 + nitric acid (O[N+](=O)[O-]) -> O=C(O)c1nc2cc([N+](=O)[O-])c(Cl)cc2[nH]1 + water (O) | nitration of the aromatic ring with nitric acid | -21.9 |
| CCc1cccnc1C(=O)OC + chlorine (ClCl) -> CCc1cc(Cl)cnc1C(=O)OC + hydrogen chloride (Cl) | chlorination of the aromatic ring | -28.7 |
| CCc1cccnc1C(=O)OC + chlorine (ClCl) -> CCc1c(Cl)ccnc1C(=O)OC + hydrogen chloride (Cl) | chlorination of the aromatic ring | -29.0 |
| CCc1cccnc1C(=O)OC + methane (C) -> CCc1cccnc1C + methyl formate (COC=O) | exchange of groups with methane | 4.6 |
| CCc1cccnc1C(=O)OC + water (O) -> CCc1cccnc1C(=O)O + methanol (CO) | hydrolysis of the C(=O)-O bond | 0.5 |
| CCc1cccnc1C(=O)OC + chlorine (ClCl) -> COC(=O)c1ncccc1C(C)Cl + hydrogen chloride (Cl) | chlorination of a saturated carbon | -29.9 |
| CCc1cccnc1C(=O)OC + nitric acid (O[N+](=O)[O-]) -> CCc1cc([N+](=O)[O-])cnc1C(=O)OC + water (O) | nitration of the aromatic ring with nitric acid | -27.9 |
| CCc1cccnc1C(=O)OC + chlorine (ClCl) -> COC(=O)c1ncccc1CCCl + hydrogen chloride (Cl) | chlorination of a saturated carbon | -28.7 |
| CCc1cccnc1C(=O)OC + nitric acid (O[N+](=O)[O-]) -> CCc1c([N+](=O)[O-])ccnc1C(=O)OC + water (O) | nitration of the aromatic ring with nitric acid | -24.4 |
| C=CCC=Cc1cccc(OC(C)=O)c1 + chlorine (ClCl) -> C=CC(Cl)C=Cc1cccc(OC(C)=O)c1 + hydrogen chloride (Cl) | chlorination of a saturated carbon | -29.4 |
| C=CCC=Cc1cccc(OC(C)=O)c1 + water (O) -> C=CCC(O)Cc1cccc(OC(C)=O)c1 | addition of water to the C=C bond | -9.6 |
| C=CCC=Cc1cccc(OC(C)=O)c1 + chlorine (ClCl) -> C=CCC=Cc1cc(OC(C)=O)ccc1Cl + hydrogen chloride (Cl) | chlorination of the aromatic ring | -28.4 |
| C=CCC=Cc1cccc(OC(C)=O)c1 + nitric acid (O[N+](=O)[O-]) -> C=CCC=Cc1cc(OC(C)=O)ccc1[N+](=O)[O-] + water (O) | nitration of the aromatic ring with nitric acid | -26.8 |
| C=CCC=Cc1cccc(OC(C)=O)c1 + methane (C) -> ethylene (C=C) + CCC=Cc1cccc(OC(C)=O)c1 | exchange of groups with methane | 4.9 |
| C=CCC=Cc1cccc(OC(C)=O)c1 + hydrogen ([H][H]) -> CCCC=Cc1cccc(OC(C)=O)c1 | hydrogenation of the C=C bond | -30.5 |
| C=CCC=Cc1cccc(OC(C)=O)c1 + chlorine (ClCl) -> C=CCC=Cc1cccc(OC(=O)CCl)c1 + hydrogen chloride (Cl) | chlorination of a saturated carbon | -22.8 |
| C=CCC=Cc1cccc(OC(C)=O)c1 + chlorine (ClCl) -> C=CCC=Cc1cc(Cl)cc(OC(C)=O)c1 + hydrogen chloride (Cl) | chlorination of the aromatic ring | -29.0 |